Distorted molecules, computed positions (Å) and forces (kcal/mol/Å, ±0.2). Atoms in the order of the SMILES, hydrogens last

# C=C[C@@H](CF)C[C@@H](C)C=C

Energy above the relaxed shape: 8.7 kcal/mol

atom	x (Å)	y (Å)	z (Å)	Fx (kcal/mol/Å)	Fy (kcal/mol/Å)	Fz (kcal/mol/Å)
C1	1.413	2.643	0.411	-22.8	-13.1	-30.7
C2	1.549	1.318	0.227	20.8	15.8	14.7
C3	0.892	0.544	-0.860	28.6	-58.2	44.9
C4	1.968	-0.007	-1.797	-0.3	39.4	-20.6
F5	1.373	-0.706	-2.832	-2.1	-7.5	-1.2
C6	0.143	-0.665	-0.196	-12.3	16.1	-40.5
C7	-0.947	-0.276	0.766	-18.2	7.1	-4.7
C8	-2.046	0.621	0.071	39.2	-7.5	35.1
C9	-1.583	-1.475	1.426	-1.8	-13.1	-13.6
C10	-1.363	-2.778	1.151	-41.4	21.6	43.3
H11	0.754	3.236	-0.261	13.0	-11.2	13.5
H12	1.909	3.158	1.188	9.8	9.8	15.7
H13	2.236	0.755	0.908	-16.0	10.0	-14.2
H14	0.197	1.127	-1.371	-22.0	24.4	-25.2
H15	2.501	0.856	-2.285	-6.7	-18.0	12.6
H16	2.694	-0.655	-1.316	-1.4	-1.7	5.4
H17	0.830	-1.340	0.253	20.6	-9.1	13.8
H18	-0.292	-1.235	-1.030	-2.0	1.5	4.2
H19	-0.536	0.352	1.554	4.2	0.6	4.3
H20	-2.811	0.801	0.811	-9.0	5.5	-0.7
H21	-1.585	1.559	-0.237	-5.0	0.7	1.1
H22	-2.430	0.114	-0.766	-14.7	-13.3	-24.0
H23	-2.368	-1.244	2.126	-2.6	2.4	7.0
H24	-1.952	-3.547	1.693	13.6	13.4	-12.4
H25	-0.664	-3.074	0.448	28.7	-15.8	-28.0

# C#CCC(O)CC#C

Energy above the relaxed shape: 10.4 kcal/mol

atom	x (Å)	y (Å)	z (Å)	Fx (kcal/mol/Å)	Fy (kcal/mol/Å)	Fz (kcal/mol/Å)
C1	0.425	3.089	-1.197	5.3	-44.6	17.2
C2	0.604	1.966	-0.775	8.8	-8.0	2.5
C3	0.800	0.589	-0.198	-41.8	52.9	8.9
C4	-0.571	0.092	0.274	-16.3	4.3	12.7
O5	-1.153	0.980	1.257	11.4	-25.9	-9.3
C6	-0.442	-1.285	0.967	-70.6	55.3	39.0
C7	0.013	-2.243	0.080	43.8	-109.5	-89.4
C8	0.378	-3.113	-0.731	-32.8	81.1	74.2
H9	0.273	4.035	-1.580	-4.4	28.1	-11.1
H10	1.466	0.654	0.646	8.0	-2.0	5.4
H11	1.142	-0.069	-0.931	19.2	-22.8	-26.2
H12	-1.263	0.012	-0.593	10.6	-0.5	9.3
H13	-1.150	1.852	0.874	0.1	11.3	-4.8
H14	-1.496	-1.545	1.387	40.8	7.8	-15.5
H15	0.207	-1.132	1.813	6.7	-3.5	9.2
H16	0.766	-3.856	-1.327	11.2	-24.1	-22.2

# C=C[C@@H](CN)S/C=C/c1ccc(C#N)cc1

Energy above the relaxed shape: 52.4 kcal/mol

atom	x (Å)	y (Å)	z (Å)	Fx (kcal/mol/Å)	Fy (kcal/mol/Å)	Fz (kcal/mol/Å)
C1	2.605	-0.795	1.772	56.6	-65.6	-67.2
C2	2.935	-0.177	0.611	-30.4	74.6	79.4
C3	2.658	1.346	0.489	-51.6	-40.2	37.2
C4	3.875	2.242	0.349	-14.4	-31.4	-18.4
N5	4.740	2.256	1.494	-27.2	50.8	24.3
S6	1.573	1.574	-0.981	0.0	19.1	-15.3
C7	0.159	0.607	-0.656	135.0	-54.7	116.4
C8	-0.977	0.587	-1.191	-118.0	60.7	-135.0
C9	-2.170	-0.261	-1.032	49.5	-11.8	29.5
C10	-2.148	-1.262	-0.067	15.2	-15.2	33.3
C11	-3.229	-2.066	0.212	-48.0	-7.8	-36.5
C12	-4.381	-1.863	-0.640	87.9	59.5	0.7
C13	-5.477	-2.613	-0.474	-197.7	-139.6	29.4
N14	-6.480	-3.326	-0.319	124.4	89.0	-19.1
C15	-4.354	-0.825	-1.634	-104.8	-89.8	15.1
C16	-3.280	-0.127	-1.825	66.5	59.8	-7.4
H17	2.983	-1.857	1.831	-16.4	25.0	4.2
H18	2.136	-0.440	2.623	-22.4	25.8	26.0
H19	3.523	-0.561	-0.139	23.1	-30.5	-35.4
H20	2.061	1.626	1.436	18.2	-3.9	-32.5
H21	3.495	3.201	0.092	0.3	25.2	3.2
H22	4.327	1.873	-0.567	20.5	2.1	0.6
H23	4.184	2.670	2.301	27.9	-20.7	-29.7
H24	5.049	1.353	1.748	4.1	-23.1	7.0
H25	0.462	-0.165	0.156	-19.3	27.6	-27.0
H26	-1.072	1.371	-2.104	-3.1	-37.6	47.5
H27	-1.275	-1.447	0.562	0.3	8.8	-8.1
H28	-3.284	-2.906	0.935	8.6	21.0	-10.6
H29	-5.246	-0.736	-2.288	16.6	1.4	14.7
H30	-3.253	0.649	-2.526	-1.5	21.6	-26.4